Bond strengths, computed (isolated molecules, 298.15 K, from a machine-learned potential, ±0.6 kcal/mol):

**COC(=O)CCc1cccc(OC(C)=O)c1**

bond: radicals formed | bond dissociation enthalpy (kcal/mol)
- C-H: COC(=O)CCc1cc[c]c(OC(C)=O)c1 + hydrogen atom ([H]) | 114.9
- C-H: COC(=O)CCc1[c]c(OC(C)=O)ccc1 + hydrogen atom ([H]) | 114.2
- C-H: COC(=O)CCc1[c]ccc(OC(C)=O)c1 + hydrogen atom ([H]) | 113.2
- C-H: COC(=O)CCc1c[c]cc(OC(C)=O)c1 + hydrogen atom ([H]) | 112.9
- C-C: [CH2]CC(=O)OC + CC(=O)Oc1c[c]ccc1 | 105.0
- C-O: methoxy radical (C[O]) + CC(=O)Oc1cccc(CC[C]=O)c1 | 101.6
- C-O: COC(=O)CCc1c[c]ccc1 + CC([O])=O | 101.4
- C-H: [CH2]OC(=O)CCc1cccc(OC(C)=O)c1 + hydrogen atom ([H]) | 100.8
- C-H: [CH2]C(=O)Oc1cccc(CCC(=O)OC)c1 + hydrogen atom ([H]) | 99.7
- C-C: CO[C]=O + [CH2]Cc1cccc(OC(C)=O)c1 | 95.9
- C-H: COC(=O)[CH]Cc1cccc(OC(C)=O)c1 + hydrogen atom ([H]) | 95.4
- C-C: COC(=O)CCc1cccc(O[C]=O)c1 + methyl radical ([CH3]) | 94.2
- C-H: COC(=O)C[CH]c1cccc(OC(C)=O)c1 + hydrogen atom ([H]) | 91.5
- C-O: methyl radical ([CH3]) + CC(=O)Oc1cccc(CCC([O])=O)c1 | 89.2
- C-O: COC(=O)CCc1cccc([O])c1 + acetyl radical (C[C]=O) | 77.2
- C-C: [CH2]C(=O)OC + [CH2]c1cccc(OC(C)=O)c1 | 76.0

**COC(=O)CCc1cccc(OC)c1**

- C-H: COC(=O)CCc1[c]ccc(OC)c1 + hydrogen atom ([H]) | 113.3
- C-H: COC(=O)CCc1cc[c]c(OC)c1 + hydrogen atom ([H]) | 113.2
- C-H: COC(=O)CCc1[c]c(OC)ccc1 + hydrogen atom ([H]) | 113.0
- C-H: COC(=O)CCc1c[c]cc(OC)c1 + hydrogen atom ([H]) | 112.4
- C-C: [CH2]CC(=O)OC + COc1c[c]ccc1 | 103.4
- C-O: COC(=O)CCc1c[c]ccc1 + methoxy radical (C[O]) | 102.1
- C-O: methoxy radical (C[O]) + COc1cccc(CC[C]=O)c1 | 100.7
- C-H: [CH2]OC(=O)CCc1cccc(OC)c1 + hydrogen atom ([H]) | 99.5
- C-H: [CH2]Oc1cccc(CCC(=O)OC)c1 + hydrogen atom ([H]) | 97.5
- C-C: CO[C]=O + [CH2]Cc1cccc(OC)c1 | 94.9
- C-H: COC(=O)[CH]Cc1cccc(OC)c1 + hydrogen atom ([H]) | 94.0
- C-H: COC(=O)C[CH]c1cccc(OC)c1 + hydrogen atom ([H]) | 88.5
- C-O: methyl radical ([CH3]) + COc1cccc(CCC([O])=O)c1 | 87.8
- C-C: [CH2]C(=O)OC + [CH2]c1cccc(OC)c1 | 74.7
- C-O: COC(=O)CCc1cccc([O])c1 + methyl radical ([CH3]) | 65.0

**COC(=O)CCc1cccc(SC)c1**

- C-H: COC(=O)CCc1[c]ccc(SC)c1 + hydrogen atom ([H]) | 113.1
- C-H: COC(=O)CCc1cc[c]c(SC)c1 + hydrogen atom ([H]) | 112.9
- C-H: COC(=O)CCc1[c]c(SC)ccc1 + hydrogen atom ([H]) | 112.5
- C-H: COC(=O)CCc1c[c]cc(SC)c1 + hydrogen atom ([H]) | 112.4
- C-C: [CH2]CC(=O)OC + CSc1c[c]ccc1 | 103.7
- C-O: methoxy radical (C[O]) + CSc1cccc(CC[C]=O)c1 | 101.0
- C-H: [CH2]OC(=O)CCc1cccc(SC)c1 + hydrogen atom ([H]) | 99.5
- C-C: CO[C]=O + [CH2]Cc1cccc(SC)c1 | 95.1
- C-H: COC(=O)[CH]Cc1cccc(SC)c1 + hydrogen atom ([H]) | 94.8
- C-H: [CH2]Sc1cccc(CCC(=O)OC)c1 + hydrogen atom ([H]) | 94.4
- C-H: COC(=O)C[CH]c1cccc(SC)c1 + hydrogen atom ([H]) | 90.3
- C-O: methyl radical ([CH3]) + CSc1cccc(CCC([O])=O)c1 | 88.0
- C-S: COC(=O)CCc1c[c]ccc1 + C[S] | 86.9
- C-C: [CH2]C(=O)OC + [CH2]c1cccc(SC)c1 | 74.9
- C-S: COC(=O)CCc1cccc([S])c1 + methyl radical ([CH3]) | 67.5

**COC(=O)CCc1cccc([N+](=O)[O-])c1**

- C-H: COC(=O)CCc1cc[c]c([N+](=O)[O-])c1 + hydrogen atom ([H]) | 115.7
- C-H: COC(=O)CCc1[c]c([N+](=O)[O-])ccc1 + hydrogen atom ([H]) | 115.1
- C-H: COC(=O)CCc1[c]ccc([N+](=O)[O-])c1 + hydrogen atom ([H]) | 113.4
- C-H: COC(=O)CCc1c[c]cc([N+](=O)[O-])c1 + hydrogen atom ([H]) | 113.3
- C-C: [CH2]CC(=O)OC + O=[N+]([O-])c1c[c]ccc1 | 104.6
- C-O: methoxy radical (C[O]) + O=[C]CCc1cccc([N+](=O)[O-])c1 | 101.2
- C-H: [CH2]OC(=O)CCc1cccc([N+](=O)[O-])c1 + hydrogen atom ([H]) | 99.6
- C-C: CO[C]=O + [CH2]Cc1cccc([N+](=O)[O-])c1 | 94.9
- C-H: COC(=O)[CH]Cc1cccc([N+](=O)[O-])c1 + hydrogen atom ([H]) | 94.7
- C-H: COC(=O)C[CH]c1cccc([N+](=O)[O-])c1 + hydrogen atom ([H]) | 90.0
- C-O: methyl radical ([CH3]) + [O]C(=O)CCc1cccc([N+](=O)[O-])c1 | 88.7
- C-C: [CH2]C(=O)OC + [CH2]c1cccc([N+](=O)[O-])c1 | 75.2
- C-N: COC(=O)CCc1c[c]ccc1 + O=[N+][O-] | 74.0

**COC(=O)c1cccc(CCBr)c1**

- C-H: COC(=O)c1[c]ccc(CCBr)c1 + hydrogen atom ([H]) | 114.0
- C-H: COC(=O)c1[c]c(CCBr)ccc1 + hydrogen atom ([H]) | 113.6
- C-H: COC(=O)c1c[c]cc(CCBr)c1 + hydrogen atom ([H]) | 113.0
- C-H: COC(=O)c1cc[c]c(CCBr)c1 + hydrogen atom ([H]) | 112.8
- C-C: CO[C]=O + BrCCc1c[c]ccc1 | 107.7
- C-C: COC(=O)c1c[c]ccc1 + [CH2]CBr | 101.1
- C-O: methoxy radical (C[O]) + O=[C]c1cccc(CCBr)c1 | 100.8
- C-H: COC(=O)c1cccc(C[CH]Br)c1 + hydrogen atom ([H]) | 99.3
- C-H: [CH2]OC(=O)c1cccc(CCBr)c1 + hydrogen atom ([H]) | 99.2
- C-O: methyl radical ([CH3]) + [O]C(=O)c1cccc(CCBr)c1 | 87.8
- C-H: COC(=O)c1cccc([CH]CBr)c1 + hydrogen atom ([H]) | 87.1
- C-C: [CH2]c1cccc(C(=O)OC)c1 + [CH2]Br | 78.1
- C-Br: [CH2]Cc1cccc(C(=O)OC)c1 + bromine atom ([Br]) | 71.5

**COC(=O)c1cccc(CCC(C)(C)C)c1**

- C-H: COC(=O)c1[c]ccc(CCC(C)(C)C)c1 + hydrogen atom ([H]) | 113.9
- C-H: COC(=O)c1[c]c(CCC(C)(C)C)ccc1 + hydrogen atom ([H]) | 113.5
- C-H: COC(=O)c1c[c]cc(CCC(C)(C)C)c1 + hydrogen atom ([H]) | 112.7
- C-H: COC(=O)c1cc[c]c(CCC(C)(C)C)c1 + hydrogen atom ([H]) | 112.6
- C-C: CO[C]=O + CC(C)(C)CCc1c[c]ccc1 | 107.8
- C-C: COC(=O)c1c[c]ccc1 + [CH2]CC(C)(C)C | 102.8
- C-H: [CH2]C(C)(C)CCc1cccc(C(=O)OC)c1 + hydrogen atom ([H]) | 102.1
- C-O: methoxy radical (C[O]) + CC(C)(C)CCc1cccc([C]=O)c1 | 100.4
- C-H: COC(=O)c1cccc(C[CH]C(C)(C)C)c1 + hydrogen atom ([H]) | 99.8
- C-H: [CH2]OC(=O)c1cccc(CCC(C)(C)C)c1 + hydrogen atom ([H]) | 99.1
- C-O: methyl radical ([CH3]) + CC(C)(C)CCc1cccc(C([O])=O)c1 | 87.3
- C-H: COC(=O)c1cccc([CH]CC(C)(C)C)c1 + hydrogen atom ([H]) | 87.0
- C-C: [CH2]Cc1cccc(C(=O)OC)c1 + tert-butyl radical (C[C](C)C) | 86.6
- C-C: COC(=O)c1cccc(CC[C](C)C)c1 + methyl radical ([CH3]) | 86.2
- C-C: [CH2]c1cccc(C(=O)OC)c1 + [CH2]C(C)(C)C | 77.7